Electron affinities of radicals (calculated, isolated molecules, 298.15 K, ±2 kJ/mol)

{"radical": "[NH]Cc1cccc2ccc(Cl)cc12", "anion": "[NH-]Cc1cccc2ccc(Cl)cc12", "electron_affinity_kj_per_mol": 122}
{"radical": "COC(=O)CC=N[CH]C(=O)O", "anion": "COC(=O)CC=N[CH-]C(=O)O", "electron_affinity_kj_per_mol": 211}
{"radical": "[CH2]C(=O)CC(=O)C(=CC=C)C(N)=O", "anion": "C=CC=C(C(N)=O)C(=O)CC([CH2-])=O", "electron_affinity_kj_per_mol": 267}
{"radical": "CSc1ccnc(C([NH])=O)c1", "anion": "CSc1ccnc(C([NH-])=O)c1", "electron_affinity_kj_per_mol": 292}
{"radical": "CC(C)(C)CCc1cccc(C([NH])=O)c1", "anion": "CC(C)(C)CCc1cccc(C([NH-])=O)c1", "electron_affinity_kj_per_mol": 292}
{"radical": "COC(=O)[CH]C=NCC(=O)O", "anion": "COC(=O)[CH-]C=NCC(=O)O", "electron_affinity_kj_per_mol": 298}
{"radical": "C=CC=C(C(N)=O)C(=O)[CH]C(C)=O", "anion": "C=CC=C(C(N)=O)C(=O)[CH-]C(C)=O", "electron_affinity_kj_per_mol": 332}
{"radical": "[NH]C(=O)c1ccc(C=O)o1", "anion": "[NH-]C(=O)c1ccc(C=O)o1", "electron_affinity_kj_per_mol": 335}
{"radical": "C=CC=C(C([NH])=O)C(=O)CC(C)=O", "anion": "C=CC=C(C([NH-])=O)C(=O)CC(C)=O", "electron_affinity_kj_per_mol": 339}
{"radical": "COC(=O)CC=NCC([O])=O", "anion": "COC(=O)CC=NCC(=O)[O-]", "electron_affinity_kj_per_mol": 358}